Bond dissociation enthalpies of CC(=CF)OC(F)(F)F (calculated, gas phase, 298.15 K, some bonds left out, from a machine-learned potential, ±2 kJ/mol)

bond: radicals formed | bond dissociation enthalpy (kJ/mol)
C-C: [CH3] + FC=[C]OC(F)(F)F | 449
C-F: [CH]=C(C)OC(F)(F)F + [F] | 511
C-O: C[C]=CF + [O]C(F)(F)F | 448
C-F: CC(=CF)O[C](F)F + [F] | 534
C-H: [CH2]C(=CF)OC(F)(F)F + [H] | 369
C-H: CC(=[C]F)OC(F)(F)F + [H] | 484